# Proton affinities (calculated, gas phase, 298.15 K, from a machine-learned potential, ±2 kJ/mol)

## C#CCOC(=O)C(N)S

{"ion_formed": "C#CCOC(=O)C([NH3+])S", "atom": "N", "proton_affinity_kj_per_mol": 890}
{"ion_formed": "C#CCOC(=[OH+])C(N)S", "atom": "O", "proton_affinity_kj_per_mol": 848}

## C=CC(N)C(=O)OC

{"ion_formed": "C=CC([NH3+])C(=O)OC", "atom": "N", "proton_affinity_kj_per_mol": 916}
{"ion_formed": "C=CC(N)C(=[OH+])OC", "atom": "O", "proton_affinity_kj_per_mol": 878}